Calculated bond dissociation enthalpies (isolated molecules, 298.15 K, some bonds left out, ±3 kJ/mol)

COCP(C)C1(C#N)CCCN1

bond: radicals formed, bond dissociation enthalpy (kJ/mol)
C-P: COC[P]C + N#C[C]1CCCN1, 237.2
C-P: [CH2]OC + C[P]C1(C#N)CCCN1, 292.0
C-P: COC[P]C1(C#N)CCCN1 + [CH3] (methyl radical), 316.9
C-O: [CH3] (methyl radical) + CP(C[O])C1(C#N)CCCN1, 321.7
C-O: C[O] (methoxy radical) + [CH2]P(C)C1(C#N)CCCN1, 338.3
C-H: CO[CH]P(C)C1(C#N)CCCN1 + [H] (hydrogen atom), 383.0
C-H: COCP(C)C1(C#N)CC[CH]N1 + [H] (hydrogen atom), 383.1
N-H: COCP(C)C1(C#N)CCC[N]1 + [H] (hydrogen atom), 399.0
C-H: [CH2]OCP(C)C1(C#N)CCCN1 + [H] (hydrogen atom), 407.3
C-H: COCP(C)C1(C#N)C[CH]CN1 + [H] (hydrogen atom), 409.7
C-H: COCP(C)C1(C#N)[CH]CCN1 + [H] (hydrogen atom), 411.3
C-H: [CH2]P(COC)C1(C#N)CCCN1 + [H] (hydrogen atom), 415.7
C-C: COCP(C)[C]1CCCN1 + [C]#N, 444.8

COCP(C)C1CO1

C-P: [CH2]OC + C[P]C1CO1, 284.1
C-P: COC[P]C1CO1 + [CH3] (methyl radical), 316.9
C-O: [CH3] (methyl radical) + CP(C[O])C1CO1, 321.4
C-P: COC[P]C + [CH]1CO1, 327.7
C-O: C[O] (methoxy radical) + [CH2]P(C)C1CO1, 331.5
C-H: CO[CH]P(C)C1CO1 + [H] (hydrogen atom), 382.3
C-H: [CH2]OCP(C)C1CO1 + [H] (hydrogen atom), 403.8
C-H: [CH2]P(COC)C1CO1 + [H] (hydrogen atom), 410.8
C-H: COCP(C)[C]1CO1 + [H] (hydrogen atom), 412.2
C-H: COCP(C)C1[CH]O1 + [H] (hydrogen atom), 434.6

COCP(C)C1SCCC1(NN)OC[Si](C)(C)C

C-P: COC[P]C + C[Si](C)(C)COC1(NN)[CH]SCC1, 274.3
N-N: COCP(C)C1SCCC1([NH])OC[Si](C)(C)C + [NH2] (amino radical), 275.3
C-P: [CH2]OC + C[P]C1SCCC1(NN)OC[Si](C)(C)C, 285.4
C-N: COCP(C)C1SCC[C]1OC[Si](C)(C)C + [NH]N, 286.8
C-O: COCP(C)C1SCC[C]1NN + C[Si](C)(C)C[O], 312.6
C-O: [CH3] (methyl radical) + CP(C[O])C1SCCC1(NN)OC[Si](C)(C)C, 317.1
C-P: COC[P]C1SCCC1(NN)OC[Si](C)(C)C + [CH3] (methyl radical), 318.9
C-O: COCP(C)C1SCCC1([O])NN + [CH2][Si](C)(C)C, 334.2
C-O: C[O] (methoxy radical) + [CH2]P(C)C1SCCC1(NN)OC[Si](C)(C)C, 335.2
N-H: COCP(C)C1SCCC1([N]N)OC[Si](C)(C)C + [H] (hydrogen atom), 339.4
N-H: COCP(C)C1SCCC1(N[NH])OC[Si](C)(C)C + [H] (hydrogen atom), 340.2
C-H: COCP(C)[C]1SCCC1(NN)OC[Si](C)(C)C + [H] (hydrogen atom), 359.3
C-H: COCP(C)C1SCCC1(NN)O[CH][Si](C)(C)C + [H] (hydrogen atom), 377.7
C-H: COCP(C)C1S[CH]CC1(NN)OC[Si](C)(C)C + [H] (hydrogen atom), 379.7
C-H: CO[CH]P(C)C1SCCC1(NN)OC[Si](C)(C)C + [H] (hydrogen atom), 386.2
C-Si: COCP(C)C1SCCC1(NN)OC[Si](C)C + [CH3] (methyl radical), 390.9
C-H: [CH2]OCP(C)C1SCCC1(NN)OC[Si](C)(C)C + [H] (hydrogen atom), 409.6
C-H: [CH2]P(COC)C1SCCC1(NN)OC[Si](C)(C)C + [H] (hydrogen atom), 411.6
C-H: COCP(C)C1SC[CH]C1(NN)OC[Si](C)(C)C + [H] (hydrogen atom), 412.9
C-H: [CH2][Si](C)(C)COC1(NN)CCSC1P(C)COC + [H] (hydrogen atom), 419.4

COCP(C)N(C(C)=O)c1cc(C=O)nnn1

C-P: [CH2]OC + C[P]N(C(C)=O)c1cc(C=O)nnn1, 275.2
C-N: COCP(C)[N]c1cc(C=O)nnn1 + C[C]=O (acetyl radical), 305.2
C-P: COC[P]N(C(C)=O)c1cc(C=O)nnn1 + [CH3] (methyl radical), 309.8
C-O: [CH3] (methyl radical) + CC(=O)N(c1cc(C=O)nnn1)P(C)C[O], 331.0
C-O: C[O] (methoxy radical) + [CH2]P(C)N(C(C)=O)c1cc(C=O)nnn1, 331.9
N-P: COC[P]C + CC(=O)[N]c1cc(C=O)nnn1, 342.4
C-C: COCP(C)N([C]=O)c1cc(C=O)nnn1 + [CH3] (methyl radical), 362.7
C-N: COCP(C)[N]C(C)=O + O=Cc1c[c]nnn1, 367.8
C-H: CO[CH]P(C)N(C(C)=O)c1cc(C=O)nnn1 + [H] (hydrogen atom), 372.0
C-C: COCP(C)N(C(C)=O)c1c[c]nnn1 + [CH]=O (formyl radical), 388.0
C-H: COCP(C)N(C(C)=O)c1cc([C]=O)nnn1 + [H] (hydrogen atom), 393.2
C-H: [CH2]OCP(C)N(C(C)=O)c1cc(C=O)nnn1 + [H] (hydrogen atom), 402.7
C-H: [CH2]C(=O)N(c1cc(C=O)nnn1)P(C)COC + [H] (hydrogen atom), 409.9
C-H: [CH2]P(COC)N(C(C)=O)c1cc(C=O)nnn1 + [H] (hydrogen atom), 411.2
C-H: COCP(C)N(C(C)=O)c1[c]c(C=O)nnn1 + [H] (hydrogen atom), 474.2

COCS(=O)(=O)c1cc(O)cc2c1NCC2Sc1cccnc1

C-S: COCS(=O)(=O)c1cc(O)cc2c1NC[CH]2 + [S]c1cccnc1, 222.4
C-S: [CH2]OC + O=[S](=O)c1cc(O)cc2c1NCC2Sc1cccnc1, 282.5
C-H: COCS(=O)(=O)c1cc(O)cc2c1NC[C]2Sc1cccnc1 + [H] (hydrogen atom), 340.9
O-H: COCS(=O)(=O)c1cc([O])cc2c1NCC2Sc1cccnc1 + [H] (hydrogen atom), 342.1
C-O: C[O] (methoxy radical) + [CH2]S(=O)(=O)c1cc(O)cc2c1NCC2Sc1cccnc1, 357.4
C-O: [CH3] (methyl radical) + [O]CS(=O)(=O)c1cc(O)cc2c1NCC2Sc1cccnc1, 359.2
C-S: COC[S](=O)=O + Oc1c[c]c2c(c1)C(Sc1cccnc1)CN2, 362.1
N-H: COCS(=O)(=O)c1cc(O)cc2c1[N]CC2Sc1cccnc1 + [H] (hydrogen atom), 363.7
C-H: COCS(=O)(=O)c1cc(O)cc2c1N[CH]C2Sc1cccnc1 + [H] (hydrogen atom), 373.2
C-S: COCS(=O)(=O)c1cc(O)cc2c1NCC2[S] + [c]1cccnc1, 374.0
C-H: CO[CH]S(=O)(=O)c1cc(O)cc2c1NCC2Sc1cccnc1 + [H] (hydrogen atom), 403.8
C-H: COCS(=O)(=O)c1cc(O)cc2c1NCC2Sc1cc[c]nc1 + [H] (hydrogen atom), 450.6
C-H: COCS(=O)(=O)c1cc(O)cc2c1NCC2Sc1[c]nccc1 + [H] (hydrogen atom), 451.5
C-O: COCS(=O)(=O)c1c[c]cc2c1NCC2Sc1cccnc1 + [OH] (hydroxyl radical), 465.0
C-H: COCS(=O)(=O)c1cc(O)cc2c1NCC2Sc1[c]ccnc1 + [H] (hydrogen atom), 472.7
C-H: COCS(=O)(=O)c1cc(O)cc2c1NCC2Sc1c[c]cnc1 + [H] (hydrogen atom), 475.1
C-H: COCS(=O)(=O)c1cc(O)[c]c2c1NCC2Sc1cccnc1 + [H] (hydrogen atom), 475.3
C-H: COCS(=O)(=O)c1[c]c(O)cc2c1NCC2Sc1cccnc1 + [H] (hydrogen atom), 476.3